**Conformers, computed (gas phase, atoms numbered as in the SMILES, hydrogens last, machine-learned potential, ±0.4 kJ/mol)**

CO[C@@]1(C)C[C@@H](O)C[C@H]1S(=O)(=O)Nc1ccccc1

conformer: shape | energy above the lowest (kJ/mol)
- 1: C1-O2-C3-C4 -67°; C5-C6-O7-H29 56°; C8-C9-S10-O11 69°; C9-S10-N13-C14 63°; S10-N13-C14-C15 -117°; hydrogen bond O7-H···O11 2.06 Å; hydrogen bond N13-H···O2 2.10 Å | 0.0
- 2: C1-O2-C3-C4 -47°; C5-C6-O7-H29 48°; C8-C9-S10-O11 -60°; C9-S10-N13-C14 83°; S10-N13-C14-C15 -136°; hydrogen bond O7-H···O2 1.97 Å | 6.2
- 3: C1-O2-C3-C4 -49°; C5-C6-O7-H29 57°; C8-C9-S10-O11 176°; C9-S10-N13-C14 -52°; S10-N13-C14-C15 -51°; hydrogen bond O7-H···O2 2.06 Å | 9.6
- 4: C1-O2-C3-C4 50°; C5-C6-O7-H29 53°; C8-C9-S10-O11 -174°; C9-S10-N13-C14 -55°; S10-N13-C14-C15 -56°; hydrogen bond O7-H···O12 2.04 Å | 13.5

CO[C@@]1(C)C[C@H](O)C[C@@H]1S(=O)(=O)Nc1ccccc1

- 1: C1-O2-C3-C4 -52°; C5-C6-O7-H29 -54°; C8-C9-S10-O11 -54°; C9-S10-N13-C14 56°; S10-N13-C14-C15 59°; hydrogen bond O7-H···O11 2.03 Å | 0.0
- 2: C1-O2-C3-C4 53°; C5-C6-O7-H29 -86°; C8-C9-S10-O11 -50°; C9-S10-N13-C14 53°; S10-N13-C14-C15 -126°; hydrogen bond O7-H···O11 1.96 Å | 0.6
- 3: C1-O2-C3-C4 49°; C5-C6-O7-H29 -52°; C8-C9-S10-O11 173°; C9-S10-N13-C14 54°; S10-N13-C14-C15 59° | 4.6
- 4: C1-O2-C3-C4 -53°; C5-C6-O7-H29 -54°; C8-C9-S10-O11 -75°; C9-S10-N13-C14 -54°; S10-N13-C14-C15 145°; hydrogen bond O7-H···O11 2.09 Å | 5.6
- 5: C1-O2-C3-C4 -53°; C5-C6-O7-H29 169°; C8-C9-S10-O11 -57°; C9-S10-N13-C14 53°; S10-N13-C14-C15 45° | 9.7

CO[C@@]1(C)C[C@H](O)C[C@H]1S(=O)(=O)Nc1ccccc1

- 1: C1-O2-C3-C4 -72°; C5-C6-O7-H29 72°; C8-C9-S10-O11 -60°; C9-S10-N13-C14 61°; S10-N13-C14-C15 66°; hydrogen bond N13-H···O2 2.11 Å | 0.0
- 2: C1-O2-C3-C4 -143°; C5-C6-O7-H29 -177°; C8-C9-S10-O11 -68°; C9-S10-N13-C14 62°; S10-N13-C14-C15 46°; hydrogen bond N13-H···O2 2.20 Å | 7.9
- 3: C1-O2-C3-C4 42°; C5-C6-O7-H29 172°; C8-C9-S10-O11 -65°; C9-S10-N13-C14 69°; S10-N13-C14-C15 -168° | 12.8
- 4: C1-O2-C3-C4 50°; C5-C6-O7-H29 67°; C8-C9-S10-O11 50°; C9-S10-N13-C14 -54°; S10-N13-C14-C15 125° | 14.3
- 5: C1-O2-C3-C4 -72°; C5-C6-O7-H29 175°; C8-C9-S10-O11 -61°; C9-S10-N13-C14 174°; S10-N13-C14-C15 -65°; hydrogen bond N13-H···O2 1.94 Å | 14.9